**Geometry, computed (gas phase, Å, at the energy minimum)**

CNc1cccc2c(C#CONc3nnsn3)cccc12, C14H11N5OS:

Rotational constants (GHz): 0.537, 0.137, 0.111

32
CNc1cccc2c(C#CONc3nnsn3)cccc12
C -1.81 0.35 -0.72
H 3.03 -1.67 1.77
S -0.98 5.27 1.40
H 0.57 -3.89 -0.93
C -2.06 -0.80 -1.50
H -2.35 -2.22 -3.93
H -2.49 1.18 -0.79
H 2.95 4.31 2.83
H -0.61 -3.51 -2.47
C -2.48 -3.03 -3.20
H -3.46 -2.93 -2.75
C 0.78 -2.96 -0.42
N 2.28 3.77 2.29
C -0.71 0.43 0.09
N -1.45 -3.04 -2.18
H 2.52 -3.76 0.52
N 0.19 6.44 1.51
C 1.14 4.53 2.01
O 1.95 2.65 3.13
H -2.92 -0.81 -2.15
C 1.61 0.55 1.78
C 2.16 -1.73 1.12
N -0.04 4.02 1.80
H -2.45 -3.98 -3.73
C 1.88 -2.90 0.41
C -1.22 -1.89 -1.45
C 0.17 -0.67 0.18
N 1.30 5.88 1.86
C -0.08 -1.85 -0.57
C 1.78 1.57 2.39
C 1.33 -0.63 1.03
H -0.51 1.32 0.68

CNc1cccc2c(C(=O)OC)ccc(NN)c12, C13H15N3O2:

Rotational constants (GHz): 0.702, 0.284, 0.207

33
CNc1cccc2c(C(=O)OC)ccc(NN)c12
H 5.17 1.65 -1.61
C 1.31 -0.97 -1.53
H -3.95 1.99 1.53
H -1.46 -3.61 -1.09
H 2.04 -1.31 -2.25
H 0.31 2.62 2.92
C -4.00 0.91 1.72
N -2.31 -3.06 -1.22
H -3.26 0.00 0.04
C 5.06 0.59 -1.79
O 3.66 0.94 0.35
C -0.65 -0.07 0.28
C -0.93 -1.15 -0.63
O 3.68 0.21 -1.76
N -3.00 0.16 1.00
H -0.18 -2.33 -2.25
C -1.65 0.53 1.12
H 2.02 1.77 1.39
H 5.62 0.04 -1.03
H -2.43 -2.92 -2.21
C 0.05 1.89 2.17
C 0.03 -1.55 -1.54
H 5.41 0.33 -2.79
N -2.17 -1.80 -0.61
H -2.03 1.91 2.71
C 0.68 0.44 0.34
H -2.61 -1.79 0.30
C 1.66 -0.03 -0.59
C 1.01 1.41 1.32
C 3.07 0.43 -0.58
C -1.28 1.47 2.07
H -3.89 0.75 2.79
H -4.98 0.55 1.42